**Computed reaction enthalpies from bond strengths (gas phase, 298.15 K, bond dissociation enthalpies in kJ/mol, machine-learned potential, ±3 kJ/mol)**

CS(=O)(=O)c1cccc(NC(=O)CBr)c1 + hydrogen, [H][H] → CS(=O)(=O)c1cccc(NC=O)c1 + bromomethane, CBr
Broken: C-C in CS(=O)(=O)c1cccc(NC(=O)CBr)c1 362.1, H-H in hydrogen, [H][H] 435.4
Formed: C-H in CS(=O)(=O)c1cccc(NC=O)c1 394.8, C-H in bromomethane, CBr 420.9
ΔH = 797.5 - 815.7 = -18.2 kJ/mol

CS(=O)(=O)c1cccc(NC(=O)CC(=O)O)c1 + hydrogen peroxide, OO → O=C(O)O + CS(=O)(=O)c1cccc(NC(=O)CO)c1
Broken: C-C in CS(=O)(=O)c1cccc(NC(=O)CC(=O)O)c1 376.2, O-O in hydrogen peroxide, OO 209.5
Formed: C-O in O=C(O)O 465.2, C-O in CS(=O)(=O)c1cccc(NC(=O)CO)c1 384.0
ΔH = 585.7 - 849.2 = -263.5 kJ/mol